Calculated reaction enthalpies from bond strengths (isolated molecules, 298.15 K, bond dissociation enthalpies in kcal/mol, ±0.5 kcal/mol):

CCOC1(Cl)CCCC1 + Br (hydrogen bromide) -> ClC1(Br)CCCC1 + CCO (ethanol); broken C-O in CCOC1(Cl)CCCC1 86.7, Br-H in Br (hydrogen bromide) 87.2; formed C-Br in ClC1(Br)CCCC1 64.3, O-H in CCO (ethanol) 104.8; ΔH 173.9 - 169.1 = 4.8 kcal/mol